**Conformers, computed (gas phase, atoms numbered as in the SMILES, hydrogens last, from a machine-learned potential, ±0.4 kJ/mol)**

CP(C)C[C@@]1(CCO)[C@H](O)CCS[C@H]1CNc1cccs1:

conformer: shape | energy above the lowest (kJ/mol)
- 1: C1-P2-C4-C5 163°; P2-C4-C5-C6 45°; C4-C5-C6-C7 -173°; C5-C6-C7-O8 -89°; C6-C7-O8-H34 63°; C4 on C5 axial; C6 on C5 equatorial; O10 on C9 axial; C15 on C14 equatorial; hydrogen bond O8-H···O10 1.86 Å | 0.00
- 2: C1-P2-C4-C5 73°; P2-C4-C5-C6 29°; C4-C5-C6-C7 58°; C5-C6-C7-O8 85°; C6-C7-O8-H34 174°; C4 on C5 equatorial; C6 on C5 axial; O10 on C9 equatorial; C15 on C14 axial; hydrogen bond O10-H···O8 1.82 Å | 0.51
- 3: C1-P2-C4-C5 -144°; P2-C4-C5-C6 45°; C4-C5-C6-C7 66°; C5-C6-C7-O8 -67°; C6-C7-O8-H34 -60°; C4 on C5 axial; C6 on C5 equatorial; O10 on C9 axial; C15 on C14 equatorial | 5.08
- 4: C1-P2-C4-C5 -100°; P2-C4-C5-C6 46°; C4-C5-C6-C7 165°; C5-C6-C7-O8 51°; C6-C7-O8-H34 170°; C4 on C5 axial; C6 on C5 equatorial; O10 on C9 axial; C15 on C14 equatorial; hydrogen bond O10-H···O8 1.90 Å | 7.64
- 5: C1-P2-C4-C5 120°; P2-C4-C5-C6 -158°; C4-C5-C6-C7 66°; C5-C6-C7-O8 76°; C6-C7-O8-H34 -73°; C4 on C5 equatorial; C6 on C5 axial; O10 on C9 equatorial; C15 on C14 axial; hydrogen bond O8-H···O10 1.89 Å | 8.83

CP(C)C[C@@H]1[C@@H](NN)N[C@@]2(CCO)NCN[C@H]12:

- 1: C1-P2-C4-C5 -87°; P2-C4-C5-C6 -152°; C5-C6-N7-N8 178°; C6-N7-N8-H29 158°; N9-C10-C11-C12 76°; hydrogen bond O13-H···N14 1.93 Å | 0.00
- 2: C1-P2-C4-C5 -64°; P2-C4-C5-C6 -51°; C5-C6-N7-N8 178°; C6-N7-N8-H29 157°; N9-C10-C11-C12 -180°; hydrogen bond O13-H···N16 1.88 Å | 4.35
- 3: C1-P2-C4-C5 -163°; P2-C4-C5-C6 -69°; C5-C6-N7-N8 -60°; C6-N7-N8-H29 -87°; N9-C10-C11-C12 78°; hydrogen bond O13-H···N14 1.94 Å | 6.77
- 4: C1-P2-C4-C5 57°; P2-C4-C5-C6 -81°; C5-C6-N7-N8 171°; C6-N7-N8-H29 -38°; N9-C10-C11-C12 76°; hydrogen bond O13-H···N14 1.95 Å | 8.79
- 5: C1-P2-C4-C5 -178°; P2-C4-C5-C6 -161°; C5-C6-N7-N8 -83°; C6-N7-N8-H29 -32°; N9-C10-C11-C12 88° | 13.59

CP(C)C[C@@H]1[C@H](NN)N[C@@]2(CCO)NCN[C@@H]12:

- 1: C1-P2-C4-C5 -69°; P2-C4-C5-C6 -51°; C5-C6-N7-N8 -48°; C6-N7-N8-H29 99°; N9-C10-C11-C12 63°; hydrogen bond O13-H···N14 1.95 Å | 0.00
- 2: C1-P2-C4-C5 -175°; P2-C4-C5-C6 -80°; C5-C6-N7-N8 -66°; C6-N7-N8-H29 167°; N9-C10-C11-C12 65°; hydrogen bond O13-H···N14 1.97 Å | 1.15
- 3: C1-P2-C4-C5 64°; P2-C4-C5-C6 -71°; C5-C6-N7-N8 175°; C6-N7-N8-H29 -39°; N9-C10-C11-C12 -42° | 7.08
- 4: C1-P2-C4-C5 -75°; P2-C4-C5-C6 -69°; C5-C6-N7-N8 95°; C6-N7-N8-H29 23°; N9-C10-C11-C12 178°; hydrogen bond O13-H···N14 1.98 Å | 7.47
- 5: C1-P2-C4-C5 -80°; P2-C4-C5-C6 -86°; C5-C6-N7-N8 166°; C6-N7-N8-H29 78°; N9-C10-C11-C12 170° | 9.98